**Computed heats of reaction (isolated molecules, 298.15 K, machine-learned potential, ±3 kJ/mol)**

{"reaction": "CSCN=CCN(C)C + chlorine, ClCl → CSCN=CCN(C)CCl + hydrogen chloride, Cl", "reaction_enthalpy_kj_per_mol": -141.0}
{"reaction": "CSCN=CCN(C)C + methane, C → C=NCSC + CCN(C)C", "reaction_enthalpy_kj_per_mol": 35.7}